**Reaction thermochemistry (calculated, gas phase, 298.15 K, ±1.8 to 4 kJ/mol)**

| reaction | type | reaction enthalpy (kJ/mol) | Gibbs energy of reaction (kJ/mol) |
| --- | --- | --- | --- |
| CS(=O)(=O)c1cccc(S(=O)(=O)NCCl)c1 + ClCl -> CS(=O)(=O)c1cccc(S(=O)(=O)NCCl)c1Cl + Cl | chlorination of the aromatic ring | -96 | -91 |
| CS(=O)(=O)c1cccc(S(=O)(=O)NCCl)c1 + ClCl -> CS(=O)(=O)c1cccc(S(=O)(=O)NC(Cl)Cl)c1 + Cl | chlorination of a saturated carbon | -101 | -98 |
| C#CNC(N)=S + [H][H] -> C=CNC(N)=S | hydrogenation of the C#C bond to C=C | -192 | -154 |
| CSCS(=O)(=O)c1nc2c([nH]1)CN2 + ClCl -> O=S(=O)(CSCCl)c1nc2c([nH]1)CN2 + Cl | chlorination of a saturated carbon | -113 | -108 |
| CSCS(=O)(=O)c1nc2c([nH]1)CN2 + OO -> CS(=O)CS(=O)(=O)c1nc2c([nH]1)CN2 + O | oxidation of the sulfur atom with hydrogen peroxide | -200 | -194 |